**Calculated conformers (isolated molecules, atoms numbered as in the SMILES, hydrogens last, machine-learned potential, ±0.004 eV)**

NS(=O)(=O)c1cccc(NC(=O)N[C@H]2CNCC[C@H]3OCN[C@@H]32)c1

conformer	shape	energy above the lowest (eV)
1	H25-N1-S2-O3 5°; N1-S2-C5-C6 -86°; C8-C9-N10-C11 23°; C9-N10-C11-O12 1°; N10-C11-N13-C14 3°; hydrogen bond N10-H···N22 1.98 Å	0.000
2	H25-N1-S2-O3 -179°; N1-S2-C5-C6 -81°; C8-C9-N10-C11 12°; C9-N10-C11-O12 2°; N10-C11-N13-C14 171°	0.007
3	H25-N1-S2-O3 -130°; N1-S2-C5-C6 -85°; C8-C9-N10-C11 7°; C9-N10-C11-O12 0°; N10-C11-N13-C14 27°; hydrogen bond N10-H···N22 1.89 Å	0.065
4	H25-N1-S2-O3 -133°; N1-S2-C5-C6 -95°; C8-C9-N10-C11 -150°; C9-N10-C11-O12 -169°; N10-C11-N13-C14 174°	0.111
5	H25-N1-S2-O3 3°; N1-S2-C5-C6 88°; C8-C9-N10-C11 50°; C9-N10-C11-O12 176°; N10-C11-N13-C14 169°	0.118

NS(=O)(=O)c1cccc(NC(=O)N[C@H]2CNCC[C@@H]3OCN[C@@H]23)c1

conformer	shape	energy above the lowest (eV)
1	H25-N1-S2-O3 -180°; N1-S2-C5-C6 -105°; C8-C9-N10-C11 175°; C9-N10-C11-O12 2°; N10-C11-N13-C14 30°; hydrogen bond N10-H···N22 1.99 Å	0.000
2	H25-N1-S2-O3 -2°; N1-S2-C5-C6 83°; C8-C9-N10-C11 -12°; C9-N10-C11-O12 0°; N10-C11-N13-C14 -168°	0.212
3	H25-N1-S2-O3 -1°; N1-S2-C5-C6 87°; C8-C9-N10-C11 -36°; C9-N10-C11-O12 153°; N10-C11-N13-C14 163°	0.234
4	H25-N1-S2-O3 -11°; N1-S2-C5-C6 -105°; C8-C9-N10-C11 -83°; C9-N10-C11-O12 -158°; N10-C11-N13-C14 -159°	0.261
5	H25-N1-S2-O3 12°; N1-S2-C5-C6 127°; C8-C9-N10-C11 13°; C9-N10-C11-O12 -14°; N10-C11-N13-C14 -56°; hydrogen bond N10-H···N22 1.89 Å	0.276

Oc1cncnc1O

conformer	shape	energy above the lowest (eV)
1	H9-O1-C2-C3 -179°; N6-C7-O8-H12 0°	0.000
2	H9-O1-C2-C3 0°; N6-C7-O8-H12 0°	0.132
3	H9-O1-C2-C3 1°; N6-C7-O8-H12 180°	0.178

NC(=O)[C@H](Cc1ccccc1)c1ccccc1

conformer	shape	energy above the lowest (eV)
1	H18-N1-C2-O3 12°; N1-C2-C4-C5 -165°; C2-C4-C5-C6 175°; C4-C5-C6-C7 93°; C2-C4-C12-C13 -133°	0.000
2	H18-N1-C2-O3 12°; N1-C2-C4-C5 -175°; C2-C4-C5-C6 172°; C4-C5-C6-C7 -86°; C2-C4-C12-C13 51°	0.000
3	H18-N1-C2-O3 5°; N1-C2-C4-C5 -141°; C2-C4-C5-C6 68°; C4-C5-C6-C7 88°; C2-C4-C12-C13 -130°	0.003
4	H18-N1-C2-O3 172°; N1-C2-C4-C5 157°; C2-C4-C5-C6 -75°; C4-C5-C6-C7 -96°; C2-C4-C12-C13 52°	0.008

CSCC#CCSC

conformer	shape	energy above the lowest (eV)
1	C1-S2-C3-C4 61°; C5-C6-S7-C8 61°	0.000
2	C1-S2-C3-C4 -61°; C5-C6-S7-C8 61°	0.033
3	C1-S2-C3-C4 61°; C5-C6-S7-C8 -61°	0.036
4	C1-S2-C3-C4 -61°; C5-C6-S7-C8 61°	0.038
5	C1-S2-C3-C4 61°; C5-C6-S7-C8 -61°	0.040

CC(C)(C)c1ccc2ccc(CN)nc2c1

conformer	shape	energy above the lowest (eV)
1	C1-C2-C5-C6 -179°; C10-C11-C12-N13 -172°; C11-C12-N13-H32 61°	0.000
2	C1-C2-C5-C6 0°; C10-C11-C12-N13 -180°; C11-C12-N13-H32 -55°	0.034
3	C1-C2-C5-C6 -59°; C10-C11-C12-N13 103°; C11-C12-N13-H32 59°	0.045
4	C1-C2-C5-C6 -1°; C10-C11-C12-N13 -41°; C11-C12-N13-H32 -70°	0.054
5	C1-C2-C5-C6 4°; C10-C11-C12-N13 -88°; C11-C12-N13-H32 60°	0.065